Effects of one substituent, computed (isolated molecules, 298.15 K, ±2 kJ/mol)

Bond dissociation enthalpy:

substituent: molecule; product; bond dissociation enthalpy (kJ/mol)
- carbamoyl: N#Cc1ccc(C(N)=O)cc1; N#Cc1c[c]c(C(N)=O)cc1 + [H]; 467
- isopropenyl: C=C(C)c1ccc(C#N)cc1; C=C(C)c1[c]cc(C#N)cc1 + [H]; 471
- fluoromethyl: N#Cc1ccc(CF)cc1; N#Cc1c[c]c(CF)cc1 + [H]; 474
- 2-hydroxyethyl: N#Cc1ccc(CCO)cc1; N#Cc1c[c]c(CCO)cc1 + [H]; 475
- cyanomethyl: N#CCc1ccc(C#N)cc1; N#CCc1[c]cc(C#N)cc1 + [H]; 476

Deprotonation enthalpy:

substituent: molecule; product; deprotonation enthalpy (kJ/mol)
- formyl: O=CC1CCN(c2ccccc2)C(=O)C1; O=CC1[CH-]C(=O)N(c2ccccc2)CC1; 1491
- methylthio: CSC1CCN(c2ccccc2)C(=O)C1; CSC1[CH-]C(=O)N(c2ccccc2)CC1; 1497
- mercapto: O=C1CC(S)CCN1c1ccccc1; O=C1[CH-]C(S)CCN1c1ccccc1; 1498
- hydroxymethyl: O=C1CC(CO)CCN1c1ccccc1; O=C1[CH-]C(CO)CCN1c1ccccc1; 1520
- amino: NC1CCN(c2ccccc2)C(=O)C1; NC1[CH-]C(=O)N(c2ccccc2)CC1; 1526

- acetyl: C=C(C)CC(=O)C(C)=O; C=C(C)[CH-]C(=O)C(C)=O; 1435
- fluoromethyl: C=C(C)CC(=O)CF; C=C(C)[CH-]C(=O)CF; 1455
- cyclobutyl: C=C(C)CC(=O)C1CCC1; C=C(C)[CH-]C(=O)C1CCC1; 1480
- cyclopropyl: C=C(C)CC(=O)C1CC1; C=C(C)[CH-]C(=O)C1CC1; 1481
- amino: C=C(C)CC(N)=O; C=C(C)[CH-]C(N)=O; 1516